**Calculated bond dissociation enthalpies (isolated molecules, 298.15 K, from a machine-learned potential, ±2 kJ/mol)**

OCCC=C(O)CB(O)O

{"bond": "C-O", "radicals_formed": "hydroxyl radical ([OH]) + [CH2]CC=C(O)CB(O)O", "bond_dissociation_enthalpy_kj_per_mol": 408}
{"bond": "C-C", "radicals_formed": "[CH2]O + [CH2]C=C(O)CB(O)O", "bond_dissociation_enthalpy_kj_per_mol": 310}
{"bond": "C-C", "radicals_formed": "[CH2]CO + [CH]=C(O)CB(O)O", "bond_dissociation_enthalpy_kj_per_mol": 437}
{"bond": "C-O", "radicals_formed": "OCCC=[C]CB(O)O + hydroxyl radical ([OH])", "bond_dissociation_enthalpy_kj_per_mol": 459}
{"bond": "C-C", "radicals_formed": "O[C]=CCCO + [CH2]B(O)O", "bond_dissociation_enthalpy_kj_per_mol": 418}
{"bond": "C-B", "radicals_formed": "[CH2]C(O)=CCCO + O[B]O", "bond_dissociation_enthalpy_kj_per_mol": 388}
{"bond": "B-O", "radicals_formed": "O[B]CC(O)=CCCO + hydroxyl radical ([OH])", "bond_dissociation_enthalpy_kj_per_mol": 637}
{"bond": "O-H", "radicals_formed": "[O]CCC=C(O)CB(O)O + hydrogen atom ([H])", "bond_dissociation_enthalpy_kj_per_mol": 450}
{"bond": "C-H", "radicals_formed": "O[CH]CC=C(O)CB(O)O + hydrogen atom ([H])", "bond_dissociation_enthalpy_kj_per_mol": 405}
{"bond": "C-H", "radicals_formed": "OC[CH]C=C(O)CB(O)O + hydrogen atom ([H])", "bond_dissociation_enthalpy_kj_per_mol": 360}
{"bond": "C-H", "radicals_formed": "OCC[C]=C(O)CB(O)O + hydrogen atom ([H])", "bond_dissociation_enthalpy_kj_per_mol": 465}
{"bond": "O-H", "radicals_formed": "[O]C(=CCCO)CB(O)O + hydrogen atom ([H])", "bond_dissociation_enthalpy_kj_per_mol": 334}
{"bond": "C-H", "radicals_formed": "OCCC=C(O)[CH]B(O)O + hydrogen atom ([H])", "bond_dissociation_enthalpy_kj_per_mol": 358}
{"bond": "O-H", "radicals_formed": "[O]B(O)CC(O)=CCCO + hydrogen atom ([H])", "bond_dissociation_enthalpy_kj_per_mol": 487}

OCCC=C(O)CCCO

{"bond": "C-O", "radicals_formed": "hydroxyl radical ([OH]) + [CH2]CC=C(O)CCCO", "bond_dissociation_enthalpy_kj_per_mol": 409}
{"bond": "C-C", "radicals_formed": "[CH2]O + [CH2]C=C(O)CCCO", "bond_dissociation_enthalpy_kj_per_mol": 311}
{"bond": "C-C", "radicals_formed": "[CH2]CO + [CH]=C(O)CCCO", "bond_dissociation_enthalpy_kj_per_mol": 446}
{"bond": "C-O", "radicals_formed": "OCCC=[C]CCCO + hydroxyl radical ([OH])", "bond_dissociation_enthalpy_kj_per_mol": 460}
{"bond": "C-C", "radicals_formed": "O[C]=CCCO + [CH2]CCO", "bond_dissociation_enthalpy_kj_per_mol": 436}
{"bond": "C-C", "radicals_formed": "[CH2]C(O)=CCCO + [CH2]CO", "bond_dissociation_enthalpy_kj_per_mol": 329}
{"bond": "C-C", "radicals_formed": "[CH2]CC(O)=CCCO + [CH2]O", "bond_dissociation_enthalpy_kj_per_mol": 371}
{"bond": "C-O", "radicals_formed": "[CH2]CCC(O)=CCCO + hydroxyl radical ([OH])", "bond_dissociation_enthalpy_kj_per_mol": 400}
{"bond": "O-H", "radicals_formed": "[O]CCC=C(O)CCCO + hydrogen atom ([H])", "bond_dissociation_enthalpy_kj_per_mol": 444}
{"bond": "C-H", "radicals_formed": "O[CH]CC=C(O)CCCO + hydrogen atom ([H])", "bond_dissociation_enthalpy_kj_per_mol": 406}
{"bond": "C-H", "radicals_formed": "OC[CH]C=C(O)CCCO + hydrogen atom ([H])", "bond_dissociation_enthalpy_kj_per_mol": 353}
{"bond": "C-H", "radicals_formed": "OCC[C]=C(O)CCCO + hydrogen atom ([H])", "bond_dissociation_enthalpy_kj_per_mol": 462}
{"bond": "O-H", "radicals_formed": "[O]C(=CCCO)CCCO + hydrogen atom ([H])", "bond_dissociation_enthalpy_kj_per_mol": 354}
{"bond": "C-H", "radicals_formed": "OCC[CH]C(O)=CCCO + hydrogen atom ([H])", "bond_dissociation_enthalpy_kj_per_mol": 379}
{"bond": "C-H", "radicals_formed": "OC[CH]CC(O)=CCCO + hydrogen atom ([H])", "bond_dissociation_enthalpy_kj_per_mol": 416}
{"bond": "C-H", "radicals_formed": "O[CH]CCC(O)=CCCO + hydrogen atom ([H])", "bond_dissociation_enthalpy_kj_per_mol": 399}
{"bond": "O-H", "radicals_formed": "[O]CCCC(O)=CCCO + hydrogen atom ([H])", "bond_dissociation_enthalpy_kj_per_mol": 442}

OCCC=C(O)CS

{"bond": "C-O", "radicals_formed": "hydroxyl radical ([OH]) + [CH2]CC=C(O)CS", "bond_dissociation_enthalpy_kj_per_mol": 406}
{"bond": "C-C", "radicals_formed": "[CH2]O + [CH2]C=C(O)CS", "bond_dissociation_enthalpy_kj_per_mol": 305}
{"bond": "C-C", "radicals_formed": "[CH2]CO + [CH]=C(O)CS", "bond_dissociation_enthalpy_kj_per_mol": 446}
{"bond": "C-O", "radicals_formed": "OCCC=[C]CS + hydroxyl radical ([OH])", "bond_dissociation_enthalpy_kj_per_mol": 469}
{"bond": "C-C", "radicals_formed": "O[C]=CCCO + [CH2]S", "bond_dissociation_enthalpy_kj_per_mol": 403}
{"bond": "C-S", "radicals_formed": "[CH2]C(O)=CCCO + sulfanyl radical ([SH])", "bond_dissociation_enthalpy_kj_per_mol": 260}
{"bond": "O-H", "radicals_formed": "[O]CCC=C(O)CS + hydrogen atom ([H])", "bond_dissociation_enthalpy_kj_per_mol": 443}
{"bond": "C-H", "radicals_formed": "O[CH]CC=C(O)CS + hydrogen atom ([H])", "bond_dissociation_enthalpy_kj_per_mol": 403}
{"bond": "C-H", "radicals_formed": "OC[CH]C=C(O)CS + hydrogen atom ([H])", "bond_dissociation_enthalpy_kj_per_mol": 350}
{"bond": "C-H", "radicals_formed": "OCC[C]=C(O)CS + hydrogen atom ([H])", "bond_dissociation_enthalpy_kj_per_mol": 466}
{"bond": "O-H", "radicals_formed": "[O]C(=CCCO)CS + hydrogen atom ([H])", "bond_dissociation_enthalpy_kj_per_mol": 354}
{"bond": "C-H", "radicals_formed": "OCCC=C(O)[CH]S + hydrogen atom ([H])", "bond_dissociation_enthalpy_kj_per_mol": 345}
{"bond": "S-H", "radicals_formed": "OCCC=C(O)C[S] + hydrogen atom ([H])", "bond_dissociation_enthalpy_kj_per_mol": 367}

OCCCC(O)=CBr

{"bond": "C-O", "radicals_formed": "hydroxyl radical ([OH]) + [CH2]CCC(O)=CBr", "bond_dissociation_enthalpy_kj_per_mol": 397}
{"bond": "C-C", "radicals_formed": "[CH2]O + [CH2]CC(O)=CBr", "bond_dissociation_enthalpy_kj_per_mol": 368}
{"bond": "C-C", "radicals_formed": "[CH2]CO + [CH2]C(O)=CBr", "bond_dissociation_enthalpy_kj_per_mol": 329}
{"bond": "C-C", "radicals_formed": "[CH2]CCO + O[C]=CBr", "bond_dissociation_enthalpy_kj_per_mol": 442}
{"bond": "C-O", "radicals_formed": "OCCC[C]=CBr + hydroxyl radical ([OH])", "bond_dissociation_enthalpy_kj_per_mol": 452}
{"bond": "C-Br", "radicals_formed": "[CH]=C(O)CCCO + bromine atom ([Br])", "bond_dissociation_enthalpy_kj_per_mol": 355}
{"bond": "O-H", "radicals_formed": "[O]CCCC(O)=CBr + hydrogen atom ([H])", "bond_dissociation_enthalpy_kj_per_mol": 440}
{"bond": "C-H", "radicals_formed": "O[CH]CCC(O)=CBr + hydrogen atom ([H])", "bond_dissociation_enthalpy_kj_per_mol": 399}
{"bond": "C-H", "radicals_formed": "OC[CH]CC(O)=CBr + hydrogen atom ([H])", "bond_dissociation_enthalpy_kj_per_mol": 421}
{"bond": "C-H", "radicals_formed": "OCC[CH]C(O)=CBr + hydrogen atom ([H])", "bond_dissociation_enthalpy_kj_per_mol": 371}
{"bond": "O-H", "radicals_formed": "[O]C(=CBr)CCCO + hydrogen atom ([H])", "bond_dissociation_enthalpy_kj_per_mol": 356}
{"bond": "C-H", "radicals_formed": "OCCCC(O)=[C]Br + hydrogen atom ([H])", "bond_dissociation_enthalpy_kj_per_mol": 478}

OCCCC(O)=Cc1ccccc1

{"bond": "C-O", "radicals_formed": "hydroxyl radical ([OH]) + [CH2]CCC(O)=Cc1ccccc1", "bond_dissociation_enthalpy_kj_per_mol": 402}
{"bond": "C-C", "radicals_formed": "[CH2]O + [CH2]CC(O)=Cc1ccccc1", "bond_dissociation_enthalpy_kj_per_mol": 371}
{"bond": "C-C", "radicals_formed": "[CH2]CO + [CH2]C(O)=Cc1ccccc1", "bond_dissociation_enthalpy_kj_per_mol": 315}
{"bond": "C-C", "radicals_formed": "[CH2]CCO + O[C]=Cc1ccccc1", "bond_dissociation_enthalpy_kj_per_mol": 437}
{"bond": "C-O", "radicals_formed": "OCCC[C]=Cc1ccccc1 + hydroxyl radical ([OH])", "bond_dissociation_enthalpy_kj_per_mol": 462}
{"bond": "C-C", "radicals_formed": "[CH]=C(O)CCCO + phenyl radical ([c]1ccccc1)", "bond_dissociation_enthalpy_kj_per_mol": 499}
{"bond": "O-H", "radicals_formed": "[O]CCCC(O)=Cc1ccccc1 + hydrogen atom ([H])", "bond_dissociation_enthalpy_kj_per_mol": 444}
{"bond": "C-H", "radicals_formed": "O[CH]CCC(O)=Cc1ccccc1 + hydrogen atom ([H])", "bond_dissociation_enthalpy_kj_per_mol": 403}
{"bond": "C-H", "radicals_formed": "OC[CH]CC(O)=Cc1ccccc1 + hydrogen atom ([H])", "bond_dissociation_enthalpy_kj_per_mol": 413}
{"bond": "C-H", "radicals_formed": "OCC[CH]C(O)=Cc1ccccc1 + hydrogen atom ([H])", "bond_dissociation_enthalpy_kj_per_mol": 349}
{"bond": "O-H", "radicals_formed": "[O]C(=Cc1ccccc1)CCCO + hydrogen atom ([H])", "bond_dissociation_enthalpy_kj_per_mol": 322}
{"bond": "C-H", "radicals_formed": "OCCCC(O)=[C]c1ccccc1 + hydrogen atom ([H])", "bond_dissociation_enthalpy_kj_per_mol": 452}
{"bond": "C-H", "radicals_formed": "OCCCC(O)=Cc1[c]cccc1 + hydrogen atom ([H])", "bond_dissociation_enthalpy_kj_per_mol": 470}
{"bond": "C-H", "radicals_formed": "OCCCC(O)=Cc1c[c]ccc1 + hydrogen atom ([H])", "bond_dissociation_enthalpy_kj_per_mol": 470}
{"bond": "C-H", "radicals_formed": "OCCCC(O)=Cc1cc[c]cc1 + hydrogen atom ([H])", "bond_dissociation_enthalpy_kj_per_mol": 472}

BrC=C=CCc1ccco1

{"bond": "C-Br", "radicals_formed": "bromine atom ([Br]) + [CH]=C=CCc1ccco1", "bond_dissociation_enthalpy_kj_per_mol": 241}
{"bond": "C-C", "radicals_formed": "[CH]=C=CBr + [CH2]c1ccco1", "bond_dissociation_enthalpy_kj_per_mol": 264}
{"bond": "C-C", "radicals_formed": "[CH2]C=C=CBr + [c]1ccco1", "bond_dissociation_enthalpy_kj_per_mol": 407}
{"bond": "C-H", "radicals_formed": "Br[C]=C=CCc1ccco1 + hydrogen atom ([H])", "bond_dissociation_enthalpy_kj_per_mol": 397}
{"bond": "C-H", "radicals_formed": "BrC=C=[C]Cc1ccco1 + hydrogen atom ([H])", "bond_dissociation_enthalpy_kj_per_mol": 365}
{"bond": "C-H", "radicals_formed": "BrC=C=C[CH]c1ccco1 + hydrogen atom ([H])", "bond_dissociation_enthalpy_kj_per_mol": 319}
{"bond": "C-H", "radicals_formed": "BrC=C=CCc1[c]cco1 + hydrogen atom ([H])", "bond_dissociation_enthalpy_kj_per_mol": 503}
{"bond": "C-H", "radicals_formed": "BrC=C=CCc1c[c]co1 + hydrogen atom ([H])", "bond_dissociation_enthalpy_kj_per_mol": 502}
{"bond": "C-H", "radicals_formed": "BrC=C=CCc1cc[c]o1 + hydrogen atom ([H])", "bond_dissociation_enthalpy_kj_per_mol": 502}

C#CC=C=CC

{"bond": "C-C", "radicals_formed": "[C]#C + [CH]=C=CC", "bond_dissociation_enthalpy_kj_per_mol": 480}
{"bond": "C-C", "radicals_formed": "[CH]=C=CC#C + methyl radical ([CH3])", "bond_dissociation_enthalpy_kj_per_mol": 315}
{"bond": "C-H", "radicals_formed": "[C]#CC=C=CC + hydrogen atom ([H])", "bond_dissociation_enthalpy_kj_per_mol": 544}
{"bond": "C-H", "radicals_formed": "C#C[C]=C=CC + hydrogen atom ([H])", "bond_dissociation_enthalpy_kj_per_mol": 346}
{"bond": "C-H", "radicals_formed": "C#CC=C=[C]C + hydrogen atom ([H])", "bond_dissociation_enthalpy_kj_per_mol": 344}
{"bond": "C-H", "radicals_formed": "C#CC=C=C[CH2] + hydrogen atom ([H])", "bond_dissociation_enthalpy_kj_per_mol": 375}

C#CC=C=CCS(C)=O

{"bond": "C-C", "radicals_formed": "[C]#C + [CH]=C=CCS(C)=O", "bond_dissociation_enthalpy_kj_per_mol": 479}
{"bond": "C-C", "radicals_formed": "[CH]=C=CC#C + [CH2]S(C)=O", "bond_dissociation_enthalpy_kj_per_mol": 316}
{"bond": "C-S", "radicals_formed": "C#CC=C=C[CH2] + C[S]=O", "bond_dissociation_enthalpy_kj_per_mol": 178}
{"bond": "C-S", "radicals_formed": "C#CC=C=CC[S]=O + methyl radical ([CH3])", "bond_dissociation_enthalpy_kj_per_mol": 234}
{"bond": "C-H", "radicals_formed": "[C]#CC=C=CCS(C)=O + hydrogen atom ([H])", "bond_dissociation_enthalpy_kj_per_mol": 545}
{"bond": "C-H", "radicals_formed": "C#C[C]=C=CCS(C)=O + hydrogen atom ([H])", "bond_dissociation_enthalpy_kj_per_mol": 346}
{"bond": "C-H", "radicals_formed": "C#CC=C=[C]CS(C)=O + hydrogen atom ([H])", "bond_dissociation_enthalpy_kj_per_mol": 350}
{"bond": "C-H", "radicals_formed": "C#CC=C=C[CH]S(C)=O + hydrogen atom ([H])", "bond_dissociation_enthalpy_kj_per_mol": 369}
{"bond": "C-H", "radicals_formed": "C#CC=C=CCS([CH2])=O + hydrogen atom ([H])", "bond_dissociation_enthalpy_kj_per_mol": 427}